## Effects of one substituent, calculated (isolated molecules, 298.15 K, ±0.4 kcal/mol)

### Bond dissociation enthalpy

substituent	molecule	product	bond dissociation enthalpy (kcal/mol)
hydroxymethyl	O=CCCCCO	O=[C]CCCCO + [H]	88.5
methyl	CCCCC=O	CCCC[C]=O + [H]	89.1
4-methoxyphenyl	COc1ccc(CCCC=O)cc1	COc1ccc(CCC[C]=O)cc1 + [H]	89.1
4-aminophenyl	Nc1ccc(CCCC=O)cc1	Nc1ccc(CCC[C]=O)cc1 + [H]	89.2
allyl	C=CCCCCC=O	C=CCCCC[C]=O + [H]	89.2
4-methylphenyl	Cc1ccc(CCCC=O)cc1	Cc1ccc(CCC[C]=O)cc1 + [H]	89.2
benzyl	O=CCCCCc1ccccc1	O=[C]CCCCc1ccccc1 + [H]	89.2
dimethylphosphino	CP(C)CCCC=O	CP(C)CCC[C]=O + [H]	89.3
carboxy	O=CCCCC(=O)O	O=[C]CCCC(=O)O + [H]	89.5
methylthio	CSCCCC=O	CSCCC[C]=O + [H]	89.6
acetoxy	CC(=O)OCCCC=O	CC(=O)OCCC[C]=O + [H]	89.7
fluoro	O=CCCCF	O=[C]CCCF + [H]	89.7

### Deprotonation enthalpy

substituent	molecule	product	deprotonation enthalpy (kcal/mol)
nitro	CC(CBr)C[N+](=O)[O-]	CC([CH-][N+](=O)[O-])CBr	346.5
formyl	CC(CBr)CC=O	CC([CH-]C=O)CBr	353.4
acetyl	CC(=O)CC(C)CBr	CC(=O)[CH-]C(C)CBr	356.2
methylsulfonyl	CC(CBr)CS(C)(=O)=O	CC([CH-]S(C)(=O)=O)CBr	357.8
carboxy	CC(CBr)CC(=O)O	CC([CH-]C(=O)O)CBr	358.0
methoxycarbonyl	COC(=O)CC(C)CBr	COC(=O)[CH-]C(C)CBr	360.8
cyano	CC(CBr)CC#N	CC([CH-]C#N)CBr	362.3
carbamoyl	CC(CBr)CC(N)=O	CC([CH-]C(N)=O)CBr	363.9